Calculated enthalpies of homolysis of CSCNCC1CC1 (gas phase, 298.15 K, ±0.5 kcal/mol):

bond: radicals formed; enthalpy of homolysis (kcal/mol)
C-S: C[S] + [CH2]NCC1CC1; 66.1
C-S: [CH3] + [S]CNCC1CC1; 72.2
C-N: [CH2]SC + [NH]CC1CC1; 76.0
C-N: CSC[NH] + [CH2]C1CC1; 80.4
C-H: CS[CH]NCC1CC1 + [H]; 88.7
C-H: CSCN[CH]C1CC1 + [H]; 91.5
C-C: [CH2]NCSC + [CH]1CC1; 91.6
C-H: [CH2]SCNCC1CC1 + [H]; 94.2
N-H: CSC[N]CC1CC1 + [H]; 94.7
C-H: CSCNC[C]1CC1 + [H]; 107.3
C-H: CSCNCC1[CH]C1 + [H]; 109.0